Conformers, calculated (gas phase, atoms numbered as in the SMILES, hydrogens last, from a machine-learned potential, ±0.4 kJ/mol)

NCc1ccc2cccc(C#Cc3ccoc3)c2c1

conformer	shape	energy above the lowest (kJ/mol)
1	H20-N1-C2-C3 61°; N1-C2-C3-C4 -74°	0.00
2	H20-N1-C2-C3 59°; N1-C2-C3-C4 179°	0.23
3	H20-N1-C2-C3 -177°; N1-C2-C3-C4 53°	0.79

NCc1ccc2cccc(F)c2c1OC(F)(F)F

conformer	shape	energy above the lowest (kJ/mol)
1	H19-N1-C2-C3 70°; N1-C2-C3-C4 60°; C12-C13-O14-C15 -91°; C13-O14-C15-F16 -70°	0.00
2	H19-N1-C2-C3 56°; N1-C2-C3-C4 -70°; C12-C13-O14-C15 90°; C13-O14-C15-F16 74°	1.62
3	H19-N1-C2-C3 -53°; N1-C2-C3-C4 109°; C12-C13-O14-C15 87°; C13-O14-C15-F16 -48°	3.17
4	H19-N1-C2-C3 -179°; N1-C2-C3-C4 72°; C12-C13-O14-C15 89°; C13-O14-C15-F16 -173°	10.00
5	H19-N1-C2-C3 64°; N1-C2-C3-C4 -71°; C12-C13-O14-C15 90°; C13-O14-C15-F16 81°	10.97

NCc1ccc2cnc(C(=O)OC3CC3)cc2c1O

conformer	shape	energy above the lowest (kJ/mol)
1	H20-N1-C2-C3 173°; N1-C2-C3-C4 139°; N8-C9-C10-O11 176°; C9-C10-O12-C13 178°; C10-O12-C13-C14 -165°; hydrogen bond O19-H···N1 1.83 Å	0.00
2	H20-N1-C2-C3 173°; N1-C2-C3-C4 139°; N8-C9-C10-O11 4°; C9-C10-O12-C13 -177°; C10-O12-C13-C14 91°; hydrogen bond O19-H···N1 1.83 Å	3.77
3	H20-N1-C2-C3 -68°; N1-C2-C3-C4 139°; N8-C9-C10-O11 -4°; C9-C10-O12-C13 -180°; C10-O12-C13-C14 89°; hydrogen bond O19-H···N1 1.82 Å	3.85

NCc1ccc2cnc3onnc3c2n1

conformer	shape	energy above the lowest (kJ/mol)
1	H16-N1-C2-C3 59°; N1-C2-C3-C4 180°	0.00
2	H16-N1-C2-C3 -165°; N1-C2-C3-C4 29°	0.31